Proton affinities (computed, gas phase, 298.15 K, ±0.02 eV):

CSC(NCN)C(=O)O

| ion formed | atom | proton affinity (eV) |
| --- | --- | --- |
| CSC(NC[NH3+])C(=O)O | N | 9.902 |
| CSC([NH2+]CN)C(=O)O | N | 9.700 |
| C[SH+]C(NCN)C(=O)O | S | 8.849 |

CSc1cnon1

| ion formed | atom | proton affinity (eV) |
| --- | --- | --- |
| CSc1cno[nH+]1 | N | 8.406 |
| CSc1c[nH+]on1 | N | 8.251 |
| C[SH+]c1cnon1 | S | 7.715 |

Nc1ccc(C(=O)O)s1

| ion formed | atom | proton affinity (eV) |
| --- | --- | --- |
| Nc1ccc(C(O)=[OH+])s1 | O | 9.125 |
| [NH3+]c1ccc(C(=O)O)s1 | N | 8.675 |